**Enthalpies of homolysis of CCC1CCCC(S(C)(=O)=O)O1, calculated (gas phase, 298.15 K, some bonds left out, ±0.02 eV)**

bond	radicals formed	enthalpy of homolysis (eV)
C-H	[CH2]S(=O)(=O)C1CCCC(CC)O1 + hydrogen atom ([H])	4.537
C-H	[CH2]CC1CCCC(S(C)(=O)=O)O1 + hydrogen atom ([H])	4.418
C-H	CCC1[CH]CCC(S(C)(=O)=O)O1 + hydrogen atom ([H])	4.362
C-H	C[CH]C1CCCC(S(C)(=O)=O)O1 + hydrogen atom ([H])	4.349
C-H	CCC1C[CH]CC(S(C)(=O)=O)O1 + hydrogen atom ([H])	4.326
C-H	CC[C]1CCCC(S(C)(=O)=O)O1 + hydrogen atom ([H])	4.177
C-H	CCC1CCC[C](S(C)(=O)=O)O1 + hydrogen atom ([H])	4.106
C-C	methyl radical ([CH3]) + [CH2]C1CCCC(S(C)(=O)=O)O1	3.956
C-C	ethyl radical ([CH2]C) + CS(=O)(=O)C1CCC[CH]O1	3.871
C-S	CCC1CCCC([S](=O)=O)O1 + methyl radical ([CH3])	3.039
C-S	CCC1CCC[CH]O1 + C[S](=O)=O	2.969